**Computed reaction enthalpies from bond strengths (isolated molecules, 298.15 K, bond dissociation enthalpies in kJ/mol, machine-learned potential, ±3 kJ/mol)**

CC(=O)NC1CC(C(F)(F)F)CCC1=O + chloromethane (CCl) -> N-methylacetamide (CNC(C)=O) + O=C1CCC(C(F)(F)F)CC1Cl: ΔH 21 kJ/mol
  broken: N-C in CC(=O)NC1CC(C(F)(F)F)CCC1=O 377, C-Cl in chloromethane (CCl) 350
  formed: N-C in N-methylacetamide (CNC(C)=O) 394, C-Cl in O=C1CCC(C(F)(F)F)CC1Cl 312